## Conformers (computed, isolated molecules, atoms numbered as in the SMILES, hydrogens last, ±0.1 kcal/mol)

### NS(=O)(=O)[C@@H](CN1CCCCCO1)c1ccc2nnccc2c1

conformer  shape                                                                                                                      ΔE (kcal/mol)
1          H24-N1-S2-O3 128°; N1-S2-C5-C6 63°; S2-C5-C6-N7 180°; C5-C6-N7-C8 -177°; S2-C5-C14-C15 -74°                                0.00
2          H24-N1-S2-O3 -163°; N1-S2-C5-C6 70°; S2-C5-C6-N7 -62°; C5-C6-N7-C8 -84°; S2-C5-C14-C15 110°                                0.58
3          H24-N1-S2-O3 175°; N1-S2-C5-C6 -161°; S2-C5-C6-N7 -65°; C5-C6-N7-C8 172°; S2-C5-C14-C15 -62°                               1.48
4          H24-N1-S2-O3 1°; N1-S2-C5-C6 64°; S2-C5-C6-N7 -167°; C5-C6-N7-C8 -97°; S2-C5-C14-C15 -61°                                  2.59
5          H24-N1-S2-O3 33°; N1-S2-C5-C6 40°; S2-C5-C6-N7 64°; C5-C6-N7-C8 164°; S2-C5-C14-C15 -87°; hydrogen bond N1-H···O13 2.18 Å  2.61

### CS(=O)(=O)c1cccc2nnc(S(=O)(=O)NC(=O)NB(O)O)cc12

conformer  shape                                                                                                                                                                          ΔE (kcal/mol)
1          C1-S2-C5-C6 107°; N11-C12-S13-O14 -57°; C12-S13-N16-C17 68°; S13-N16-C17-O18 -156°; N16-C17-N19-B20 -180°; hydrogen bond N19-H···O15 2.02 Å; hydrogen bond O22-H···O18 1.90 Å  0.00
2          C1-S2-C5-C6 109°; N11-C12-S13-O14 53°; C12-S13-N16-C17 -54°; S13-N16-C17-O18 -5°; N16-C17-N19-B20 -179°; hydrogen bond O22-H···O18 1.90 Å                                      2.25
3          C1-S2-C5-C6 107°; N11-C12-S13-O14 160°; C12-S13-N16-C17 49°; S13-N16-C17-O18 33°; N16-C17-N19-B20 34°; hydrogen bond O21-H···N11 1.96 Å                                        6.63
4          C1-S2-C5-C6 107°; N11-C12-S13-O14 68°; C12-S13-N16-C17 74°; S13-N16-C17-O18 -20°; N16-C17-N19-B20 1°; hydrogen bond N16-H···O22 1.93 Å                                         9.12
5          C1-S2-C5-C6 3°; N11-C12-S13-O14 88°; C12-S13-N16-C17 68°; S13-N16-C17-O18 23°; N16-C17-N19-B20 33°; hydrogen bond N16-H···O21 2.00 Å; hydrogen bond O21-H···O3 2.19 Å          14.14